# Tautomers (calculated, isolated molecules, 298.15 K, from a machine-learned potential, ±0.03 eV)

tautomer A                               tautomer B                               ΔH (A to B) (eV)  ΔG (A to B) (eV)
COC(O)=C(Oc1nccc(S(N)(=O)=O)n1)c1ccccc1  COC(=O)C(Oc1nccc(S(N)(=O)=O)n1)c1ccccc1  -1.130            -1.119
CC(O)=NC(O)C(=O)OCS(C)(=O)=O             CC(=O)NC(O)C(=O)OCS(C)(=O)=O             -0.639            -0.642
CC(=O)NC(=O)C(O)OCS(C)(=O)=O             CC(=O)NC(O)C(=O)OCS(C)(=O)=O             -0.295            -0.302
C=C(O)NC(O)C(=O)OCS(C)(=O)=O             CC(=O)NC(O)C(=O)OCS(C)(=O)=O             -1.172            -1.209
C=C(O)NC(=O)C(O)OCS(C)(=O)=O             CC(=O)NC(O)C(=O)OCS(C)(=O)=O             -0.958            -0.982
OC=C(Cc1ccccc1)c1cccs1                   O=CC(Cc1ccccc1)c1cccs1                   -0.195            -0.212